**Electron affinities of radicals, calculated (gas phase, 298.15 K, from a machine-learned potential, ±3 kJ/mol)**

radical: anion; electron affinity (kJ/mol)
CCC1=C(C(CC)c2ncsn2)[N]C=C1CCc1cnns1: CCc1c(CCc2cnns2)c[n-]c1C(CC)c1ncsn1; 240.1
CS[C](N)C(=O)OCN: CS[C-](N)C(=O)OCN; 143.5
[O]P(=O)(O)OC(CO)c1ccc(F)cc1: O=P([O-])(O)OC(CO)c1ccc(F)cc1; 476.7